Geometry (computed, isolated molecules, Å, at the energy minimum)

**C=C(OC)[C@]1([N+](=O)[O-])[C@H](NC(C)=O)[C@@]([C@@H](C)O)(S(N)(=O)=O)C[C@H]1Cl, C12H20ClN3O7S**

44
C12H20ClN3O7S
H -3.2650 0.0720 0.0315
C -0.0510 3.7175 1.1403
C -1.6641 -0.7566 -1.2387
H -0.9335 4.2090 1.5500
H 0.8784 1.7156 -2.3037
C 0.7497 -0.1795 -1.8832
O -0.7629 -0.4022 3.1108
H 0.8232 3.9841 1.7241
C -1.2313 1.7473 0.5965
H -1.7510 0.1477 -1.8419
O -2.5932 0.7037 2.7551
C -0.1672 -0.9874 -0.9438
H -2.0657 3.4777 -0.2714
H 1.7780 -0.4161 -1.6141
H -0.7803 -3.7072 0.4860
N 1.2728 -0.0388 0.9223
H -2.1236 -1.5832 -1.7719
C -1.2566 0.2634 0.8926
H -2.9612 1.9075 -0.5865
O -0.6089 -3.3036 -2.1275
H 0.8278 -3.2707 0.9046
C -2.1347 2.4136 -0.1205
C 0.5305 -0.4620 -3.3578
H 0.7671 -1.4929 -3.6055
C 3.4191 -0.0992 2.0466
C 2.1665 -0.8019 1.6007
N -1.5563 0.1761 2.3942
O 1.9761 -1.9867 1.8388
H -0.4988 -0.2561 -3.6495
C -0.0001 -0.5721 0.5504
H 3.4749 0.9295 1.6984
O 0.4892 1.1974 -1.5961
H 1.4424 0.9406 0.7817
H -0.1159 -1.4672 1.1568
Cl -2.7904 -2.0126 0.9181
H 4.2782 -0.6561 1.6815
H 1.1881 0.1814 -3.9451
N 0.1742 -3.5776 0.1839
S 0.3266 -2.7569 -1.1950
O -0.1736 2.3084 1.2397
H 3.4465 -0.1133 3.1341
C -2.3379 -0.4815 0.0988
H 0.0886 4.0173 0.1009
O 1.7251 -2.7284 -1.4864

Rotational constants (GHz): 0.281, 0.208, 0.196

**C=C(OC)[C@H]1CCN(C)[C@H]2COCS[C@@H]21, C11H19NO2S**

34
C11H19NO2S
H 0.7688 2.5665 1.3293
S 1.7731 0.6051 -1.4229
H -0.8990 1.7135 -1.0802
H -0.3056 3.6266 0.3964
C 0.7323 -2.9013 -1.7876
H 3.1406 2.5325 -1.3057
H -1.0123 -1.3937 1.3839
H -1.8977 3.1898 1.6056
O 1.2166 -2.3770 0.5001
H 2.5359 -3.4744 1.5438
N -1.5047 1.2400 0.9019
H -3.2297 2.0551 1.7237
C -2.3998 2.3727 1.0956
C 0.4671 0.3023 -0.2002
C -0.4593 1.5174 -0.0863
H 0.1905 -2.6193 -2.6760
H -0.7329 -0.7952 -1.5906
H 2.9279 -3.3143 -0.1866
H -2.7897 0.2618 -0.4681
C 0.3367 2.7541 0.3375
H -2.0476 -2.0145 0.0953
H 0.9392 0.1340 0.7714
H 1.3731 -3.7660 -1.8386
C -2.2913 0.0785 0.5007
C -0.3029 -0.9569 -0.5981
H -3.0742 -0.0668 1.2452
O 1.3509 3.1135 -0.5804
C -1.4347 -1.1666 0.4048
H 2.7524 1.9137 0.3229
C 0.5925 -2.1575 -0.6855
C 2.3515 2.1389 -0.6712
H 1.6178 -4.4023 0.3340
C 2.1263 -3.4588 0.5394
H -2.8117 2.7486 0.1465

Rotational constants (GHz): 0.738, 0.448, 0.319

**C=C(OC)[C@H]1CCN(C)[C@@H]2COCS[C@@H]12, C11H19NO2S**

34
C11H19NO2S
H 2.4571 1.5428 1.3140
C -1.1072 1.9267 -1.4292
C -3.0864 0.6968 -1.2284
H -0.5317 2.4062 -2.2144
C -0.2846 -0.5836 1.4491
H 1.0920 3.3076 -1.3624
C -1.0733 0.2956 0.4686
H 0.2092 0.2320 -1.2673
H -0.9476 -0.7910 2.2902
H 0.5346 0.9877 2.6483
H 2.1963 0.1685 0.2330
H -3.4586 1.4534 -0.5290
N 0.8243 1.7758 0.0646
C 0.9119 0.2206 1.9691
H 2.0667 1.8530 -1.6683
H 0.2834 -3.5563 -1.1672
C -0.2227 0.9910 -0.6003
O -2.1575 1.2637 -2.1081
C -0.3627 -3.0750 1.4370
H 1.8122 -2.8091 -1.6953
C 1.6902 0.9105 0.8652
C 1.2013 -3.0682 -0.8369
C 1.6507 2.5066 -0.8864
H 2.4800 2.9614 -0.3479
C 0.0854 -1.9340 0.9004
H -1.5133 2.7023 -0.7659
S -2.4001 -0.6825 -0.2895
H -3.9092 0.3080 -1.8219
H -0.1091 -4.0485 1.0507
H -1.5433 1.0881 1.0607
O 0.9036 -1.8502 -0.1804
H 1.5744 -0.4323 2.5390
H 1.7551 -3.7409 -0.1800
H -1.0209 -3.0264 2.2890

Rotational constants (GHz): 0.664, 0.529, 0.380

**C=C(OC)O/N=C/[C@@H]1C[C@H](OC(=O)c2ccc3ccccc3c2)C1, C19H19NO4**

43
C19H19NO4
C -3.0144 1.8918 -1.9514
H 0.1501 -3.0215 -2.4138
C 4.4710 -1.4025 1.5146
H -2.1305 3.8567 -1.2284
C -0.3174 2.8212 0.3075
C 3.1496 0.6267 1.5438
H 3.6291 2.4097 2.6649
C 1.0843 0.7599 0.2410
C -1.1122 -2.5778 -0.8019
H 5.3362 -1.9635 1.8391
H -4.1131 3.2635 0.1498
H 1.6173 3.6527 1.9185
C 2.4400 -1.3024 0.2137
H -2.9713 2.2907 1.1008
C -3.2731 -0.0160 -0.2440
C 3.5427 -2.0006 0.6327
H -0.2708 -5.0188 -1.3399
O -0.8399 -3.5850 0.0414
C -0.5840 -2.3490 -2.0064
H -3.6714 2.4566 -2.6088
C -2.2854 2.8145 -0.9659
C 1.8114 2.6459 1.5785
C 0.0885 -4.5473 -0.4249
C 4.2795 -0.1191 1.9591
C -3.3470 2.4929 0.1003
C -3.7956 1.2765 -0.7661
C 0.8856 2.0433 0.6922
C 2.2186 0.0247 0.6590
H 1.0625 -4.0914 -0.6079
H -3.6411 -0.3825 0.7124
C 2.9176 1.9538 1.9890
N -2.3922 -0.6723 -0.8869
H 4.9890 0.3398 2.6352
O -0.6403 3.8757 0.8003
H 3.7081 -3.0131 0.2911
H -4.8740 1.1901 -0.8985
H 1.7186 -1.7432 -0.4625
O -2.0498 -1.8261 -0.1576
H -0.9034 -1.4962 -2.5753
H -2.3849 1.2235 -2.5306
H 0.1728 -5.2848 0.3651
O -1.0302 2.2051 -0.6516
H 0.3700 0.2980 -0.4276

Rotational constants (GHz): 0.279, 0.206, 0.126